# Calculated reaction enthalpies from bond strengths (gas phase, 298.15 K, bond dissociation enthalpies in kcal/mol, machine-learned potential, ±0.5 kcal/mol)

CS(=O)(=O)CC(=O)CC#N + OO -> CS(=O)(=O)CC(=O)CO + N#CO; broken C-C in CS(=O)(=O)CC(=O)CC#N 111.3, O-O in OO 50.1; formed C-O in CS(=O)(=O)CC(=O)CO 89.6, C-O in N#CO 117.6; ΔH 161.4 - 207.2 = -45.8 kcal/mol

[C-]#[N+]CC=O + ClCl -> [C-]#[N+]CCl + O=CCl; broken C-C in [C-]#[N+]CC=O 74.6, Cl-Cl in ClCl 57.8; formed C-Cl in [C-]#[N+]CCl 73.4, C-Cl in O=CCl 82.9; ΔH 132.4 - 156.3 = -23.9 kcal/mol